Bonds broken and formed, computed (isolated molecules, 298.15 K, bond dissociation enthalpies in kJ/mol, ±1.9 kJ/mol):

CB(C)CC#N + chloromethane (CCl) → methane (C) + CB(CCl)CC#N: ΔH -10 kJ/mol
  broken: H-C in CB(C)CC#N 401, C-Cl in chloromethane (CCl) 350
  formed: H-C in methane (C) 438, C-Cl in CB(CCl)CC#N 323